# Bond strengths (calculated, gas phase, 298.15 K, some bonds left out, ±3 kJ/mol)

## CC(O)CCC(F)(F)F

bond: radicals formed | bond dissociation enthalpy (kJ/mol)
C-F: CC(O)CC[C](F)F + fluorine atom, [F] | 536
O-H: CC([O])CCC(F)(F)F + hydrogen atom, [H] | 447
C-H: CC(O)C[CH]C(F)(F)F + hydrogen atom, [H] | 429
C-H: [CH2]C(O)CCC(F)(F)F + hydrogen atom, [H] | 428
C-C: [CH2]CC(C)O + F[C](F)F | 425
C-H: CC(O)[CH]CC(F)(F)F + hydrogen atom, [H] | 420
C-O: C[CH]CCC(F)(F)F + hydroxyl radical, [OH] | 402
C-H: C[C](O)CCC(F)(F)F + hydrogen atom, [H] | 395
C-C: [CH2]C(C)O + [CH2]C(F)(F)F | 394
C-C: C[CH]O + [CH2]CC(F)(F)F | 367
C-C: methyl radical, [CH3] + O[CH]CCC(F)(F)F | 367

## COCC=C(Oc1ccccc1)C1CC1

C-H: COCC=C(Oc1[c]cccc1)C1CC1 + hydrogen atom, [H] | 475
C-H: COCC=C(Oc1cc[c]cc1)C1CC1 + hydrogen atom, [H] | 475
C-H: COCC=C(Oc1c[c]ccc1)C1CC1 + hydrogen atom, [H] | 471
C-H: COC[C]=C(Oc1ccccc1)C1CC1 + hydrogen atom, [H] | 468
C-H: COCC=C(Oc1ccccc1)C1[CH]C1 + hydrogen atom, [H] | 455
C-C: COCC=[C]Oc1ccccc1 + [CH]1CC1 | 455
C-C: [CH2]OC + [CH]=C(Oc1ccccc1)C1CC1 | 413
C-H: COCC=C(Oc1ccccc1)[C]1CC1 + hydrogen atom, [H] | 403
C-H: [CH2]OCC=C(Oc1ccccc1)C1CC1 + hydrogen atom, [H] | 403
C-O: methyl radical, [CH3] + [O]CC=C(Oc1ccccc1)C1CC1 | 354
C-H: CO[CH]C=C(Oc1ccccc1)C1CC1 + hydrogen atom, [H] | 339
C-O: COCC=[C]C1CC1 + phenoxy radical, [O]c1ccccc1 | 321
C-O: COCC=C([O])C1CC1 + phenyl radical, [c]1ccccc1 | 299
C-O: methoxy radical, C[O] + [CH2]C=C(Oc1ccccc1)C1CC1 | 288

## O=[N+]([O-])COO

O-H: [O]OC[N+](=O)[O-] + hydrogen atom, [H] | 392
C-O: [CH2][N+](=O)[O-] + [O]O | 299
O-O: [O]C[N+](=O)[O-] + hydroxyl radical, [OH] | 194

## CN(c1ccnc2c(O)cccc12)C1CCCN1

C-O: CN(c1ccnc2[c]cccc12)C1CCCN1 + hydroxyl radical, [OH] | 497
C-H: CN(c1ccnc2c(O)[c]ccc12)C1CCCN1 + hydrogen atom, [H] | 481
C-H: CN(c1[c]cnc2c(O)cccc12)C1CCCN1 + hydrogen atom, [H] | 476
C-H: CN(c1ccnc2c(O)c[c]cc12)C1CCCN1 + hydrogen atom, [H] | 470
C-H: CN(c1ccnc2c(O)cc[c]c12)C1CCCN1 + hydrogen atom, [H] | 467
C-H: CN(c1c[c]nc2c(O)cccc12)C1CCCN1 + hydrogen atom, [H] | 448
C-H: CN(c1ccnc2c(O)cccc12)C1C[CH]CN1 + hydrogen atom, [H] | 413
C-H: CN(c1ccnc2c(O)cccc12)C1[CH]CCN1 + hydrogen atom, [H] | 409
C-N: C[N]C1CCCN1 + Oc1cccc2[c]ccnc12 | 400
N-H: CN(c1ccnc2c(O)cccc12)C1CCC[N]1 + hydrogen atom, [H] | 394
C-H: [CH2]N(c1ccnc2c(O)cccc12)C1CCCN1 + hydrogen atom, [H] | 392
O-H: CN(c1ccnc2c([O])cccc12)C1CCCN1 + hydrogen atom, [H] | 384
C-H: CN(c1ccnc2c(O)cccc12)C1CC[CH]N1 + hydrogen atom, [H] | 382
C-H: CN([C]1CCCN1)c1ccnc2c(O)cccc12 + hydrogen atom, [H] | 374
C-N: methyl radical, [CH3] + Oc1cccc2c([N]C3CCCN3)ccnc12 | 297
C-N: C[N]c1ccnc2c(O)cccc12 + [CH]1CCCN1 | 280

## CSc1cccc(C(=O)OCS(C)(=O)=O)c1

C-H: CSc1cc[c]c(C(=O)OCS(C)(=O)=O)c1 + hydrogen atom, [H] | 481
C-H: CSc1[c]ccc(C(=O)OCS(C)(=O)=O)c1 + hydrogen atom, [H] | 475
C-H: CSc1[c]c(C(=O)OCS(C)(=O)=O)ccc1 + hydrogen atom, [H] | 475
C-H: CSc1c[c]cc(C(=O)OCS(C)(=O)=O)c1 + hydrogen atom, [H] | 474
C-C: CSc1c[c]ccc1 + CS(=O)(=O)CO[C]=O | 459
C-H: [CH2]S(=O)(=O)COC(=O)c1cccc(SC)c1 + hydrogen atom, [H] | 437
C-O: CSc1cccc([C]=O)c1 + CS(=O)(=O)C[O] | 420
C-H: CSc1cccc(C(=O)O[CH]S(C)(=O)=O)c1 + hydrogen atom, [H] | 413
C-H: [CH2]Sc1cccc(C(=O)OCS(C)(=O)=O)c1 + hydrogen atom, [H] | 396
C-O: CSc1cccc(C([O])=O)c1 + [CH2]S(C)(=O)=O | 368
C-S: C[S] + CS(=O)(=O)COC(=O)c1c[c]ccc1 | 365
C-S: CSc1cccc(C(=O)OC[S](=O)=O)c1 + methyl radical, [CH3] | 301
C-S: methyl radical, [CH3] + CS(=O)(=O)COC(=O)c1cccc([S])c1 | 290
C-S: [CH2]OC(=O)c1cccc(SC)c1 + C[S](=O)=O | 281